Isomers, computed (gas phase, 298.15 K)

C2H6Br2Si (±0.011 eV):

| isomer | enthalpy above the lowest of these (eV) |
| --- | --- |
| [SiH3][C@@H](Br)CBr | 0.000 |
| [SiH3]CC(Br)Br | 0.079 |

C6H14NOP (±0.008 eV):

| isomer | enthalpy above the lowest of these (eV) |
| --- | --- |
| CO/C(C)=N/CP(C)C | 0.000 |
| CO/C(C)=N\CP(C)C | 0.166 |

C11H11BO3 (±0.03 eV):

| isomer | enthalpy above the lowest of these (eV) |
| --- | --- |
| OB(O)[C@@H](c1ccccc1)c1ccco1 | 0.476 |
| Cc1ccc(-c2ccc(B(O)O)o2)cc1 | 0.000 |

C11H17FN2OS (±0.03 eV):

| isomer | enthalpy above the lowest of these (eV) |
| --- | --- |
| CN[C@@H]1CCCC[C@H]1[C@H](O)c1nc(F)cs1 | 0.737 |
| NC(=O)[C@@H]1C[C@@H]2C[C@H]3NCC[C@H]3[C@@H]2S[C@@H]1F | 0.000 |

C11H20N2O (±0.01 eV):

| isomer | enthalpy above the lowest of these (eV) |
| --- | --- |
| C[C@@H](C=O)[C@@]12CCC[C@H]1N[C@H]2N(C)C | 1.175 |
| C[C@@H](C=O)[C@]12CCC[C@@H]1N[C@@H]2N(C)C | 1.226 |
| C[C@@H](C=O)[C@@]12CCC[C@@H]1N[C@H]2N(C)C | 0.000 |

C7H9NO2 (±0.02 eV):

| isomer | enthalpy above the lowest of these (eV) |
| --- | --- |
| OCc1coc(C2CC2)n1 | 1.788 |
| O=c1ccn(CCO)cc1 | 1.051 |
| C=CCc1cc(CO)no1 | 2.642 |
| C=CCCC(=O)OCC#N | 1.323 |
| N#C[C@@H]1CC[C@@H]1CC(=O)O | 0.730 |
| OCNc1cccc(O)c1 | 0.608 |
| C=CC[C@@H]1CC(=O)NC1=O | 0.000 |
| C=C(C)C(=C=O)CC(N)=O | 1.097 |
| COc1nc(C2CC2)co1 | 1.999 |
| CCc1cc(C(C)=O)on1 | 1.763 |
| CC#C/C(CC(=O)O)=N\C | 1.876 |
| CC#CC[C@@](O)(C#N)OC | 2.781 |